Geometry, computed (gas phase, Å, at the energy minimum)

C=CCC(=O)OCS(C)(=O)=O, C6H10O4S:

Rotational constants (GHz): 1.702, 0.606, 0.547

21
C6H10O4S
H 2.5182 -0.4426 1.5203
H -2.7025 -0.5128 1.3978
H 3.5895 0.8188 -0.2439
S -2.3076 -0.1276 -0.8550
O -3.4908 -0.8494 -1.2180
C 0.4762 -0.7390 1.0799
O -0.7127 -0.1094 1.2740
O 0.5787 -1.8243 0.5771
H -1.2959 -0.3223 -2.9102
H -0.8659 -1.7039 -1.8549
H 2.7959 2.3583 -0.8906
H 0.8872 2.0148 0.5834
C 1.7182 1.3201 0.5862
C 1.6067 0.1483 1.5232
H -0.0763 -0.1084 -1.6252
H 1.3973 0.4960 2.5352
C -0.9871 -0.6266 -1.9123
C 2.7548 1.5068 -0.2278
C -1.8564 -0.7619 0.7625
O -2.3127 1.3020 -0.7897
H -1.7147 -1.8368 0.6879

C=CCC(=O)OCc1cccs1, C9H10O2S:

Rotational constants (GHz): 2.172, 0.366, 0.350

22
C9H10O2S
H 1.9787 0.5861 1.9751
H 1.5720 -2.4757 1.7979
H -1.9565 -0.7703 -4.0333
C -1.2126 1.2364 -3.7626
C -1.3566 1.3417 0.1604
O -0.0385 1.1138 0.7047
H 2.2828 -0.3310 0.5126
H -1.5635 2.3829 0.3898
C 1.6854 -0.3086 1.4293
C 2.5012 -1.5430 3.4294
H -2.0681 0.7010 0.6749
O -0.5264 -1.0796 0.8481
H -2.1370 -0.9373 -1.4005
C 0.2532 -0.1716 0.9770
C -1.6919 0.0238 -3.3529
S -0.8949 2.2691 -2.4385
H 2.8388 -0.6222 3.8867
C -1.4048 1.0809 -1.3048
C 1.9152 -1.5472 2.2346
C -1.7994 -0.0655 -1.9396
H 2.6568 -2.4583 3.9807
H -1.0337 1.5746 -4.7689

C=CCCC(=O)OC[C@H]1CO1, C8H12O3:

Rotational constants (GHz): 3.971, 0.410, 0.404

23
C8H12O3
O 1.0196 0.5762 0.1611
H -1.9288 2.7809 -1.1063
O 1.3992 -3.3701 -1.4812
H 0.3342 -2.9534 0.8615
C -1.1792 2.7681 0.8825
C -0.0411 0.0740 -0.1159
H 2.2592 -4.3426 0.1997
C -2.1472 3.5365 1.3796
O -0.2990 -1.2387 0.0218
H 1.2799 -1.5102 1.3320
C -1.1192 2.3153 -0.5437
H 3.4541 -3.6890 -1.0329
H -1.3043 0.5101 -1.7290
H -0.3781 2.4287 1.5291
C 1.7779 -2.3359 -0.5713
H -2.1545 3.8322 2.4187
H 2.2538 -1.4817 -1.0361
C 2.4758 -3.6194 -0.5772
H -2.1302 0.4223 -0.1896
H -0.1762 2.6341 -0.9902
C -1.2330 0.8005 -0.6785
H -2.9554 3.8949 0.7551
C 0.7925 -2.0330 0.5106

C=CCCC(=O)OCCC#N, C8H11NO2:

Rotational constants (GHz): 1.310, 0.959, 0.673

22
C8H11NO2
O 0.3676 -0.2794 2.1459
C 0.4008 2.0345 -0.3660
C 1.0097 -2.0879 0.3450
H 0.6698 3.0761 -0.5526
O 1.3336 -0.7094 0.1610
C -1.9188 1.2416 -0.8641
N -0.8836 -1.8564 -2.5609
H 1.1719 -2.3682 1.3826
C -0.6978 -2.0796 -1.4422
H 1.6896 -2.6316 -0.3037
C -1.0693 1.9280 -0.1008
C 0.9254 0.1137 1.1541
H -0.6783 -3.4033 0.1691
H 1.0222 2.1348 1.7139
H -2.9717 1.1971 -0.6259
C 1.2367 1.5452 0.8255
H 0.6579 1.4630 -1.2574
H -1.5844 0.7128 -1.7470
H -1.4398 2.4388 0.7821
H -1.0978 -1.7409 0.5809
C -0.4409 -2.3584 -0.0300
H 2.2973 1.6296 0.5905

C=CCCC(=O)OCCC(=O)O, C8H12O4:

Rotational constants (GHz): 1.203, 0.747, 0.596

24
C8H12O4
C -1.6261 1.3225 -0.5545
O 1.5935 0.8637 1.5575
C 1.2903 0.9470 0.3935
H 0.2400 -1.3487 1.5698
O -1.6065 -2.6507 0.4945
H 2.6228 -1.1717 0.7728
H -2.4233 1.0309 -1.2294
H -2.2514 -2.9031 -0.1780
H 0.4916 2.8883 0.5059
C 0.6376 -1.9896 0.7854
C 0.7565 2.1845 -0.2799
H 0.9753 -2.9083 1.2697
H 2.1229 -1.9169 -0.7717
H -2.7135 0.7034 1.1322
H -1.0477 1.4054 1.4848
H -0.6967 2.8403 -1.7098
C -1.7988 1.1367 0.7544
C 1.7996 -1.3280 0.0805
H -0.0890 1.2305 -2.0069
H 1.5779 2.6205 -0.8509
O -0.3724 -2.4320 -1.3614
C -0.4139 1.9074 -1.2158
C -0.4671 -2.3622 -0.1649
O 1.3982 -0.0699 -0.4779